## Calculated electron affinities of radicals (isolated molecules, 298.15 K, ±0.03 eV)

radical	anion	electron affinity (eV)
CC(=O)[N]c1oc(O)cc1N(C)C	CC(=O)[N-]c1oc(O)cc1N(C)C	1.864
[CH2]C(=O)Nc1oc(O)cc1N(C)C	[CH2-]C(=O)Nc1oc(O)cc1N(C)C	1.917
CC(=O)Nc1oc([O])cc1N(C)C	CC(=O)Nc1oc([O-])cc1N(C)C	1.979
[CH2]C(=O)Nc1oc(Cc2ccccc2)cc1Cl	[CH2-]C(=O)Nc1oc(Cc2ccccc2)cc1Cl	2.020
[CH2]C(=O)Nc1occc1-c1ccccc1	[CH2-]C(=O)Nc1occc1-c1ccccc1	2.048
[CH2]C(=O)Nc1oc(C)cc1CN	[CH2-]C(=O)Nc1oc(C)cc1CN	2.100
CC(=O)Oc1cc(C[O])co1	CC(=O)Oc1cc(C[O-])co1	2.209
[CH2]C(=O)Nc1oc(C(N)=O)cc1F	[CH2-]C(=O)Nc1oc(C(N)=O)cc1F	2.322
CC(=O)[N]c1oc(C)cc1CN	CC(=O)[N-]c1oc(C)cc1CN	2.338
CC(=O)[N]c1occc1-c1ccccc1	CC(=O)[N-]c1occc1-c1ccccc1	2.383
[CH2]C(=O)Nc1oc(S(C)(=O)=O)cc1F	[CH2-]C(=O)Nc1oc(S(C)(=O)=O)cc1F	2.433
[CH2]C(=O)Oc1cc(CO)co1	[CH2-]C(=O)Oc1cc(CO)co1	2.437
CC(=O)[N]c1oc(Cc2ccccc2)cc1Cl	CC(=O)[N-]c1oc(Cc2ccccc2)cc1Cl	2.476
[CH2]C(=O)Nc1oc(C=O)cc1Br	[CH2-]C(=O)Nc1oc(C=O)cc1Br	2.534
[CH2]C(=O)c1oc(C(F)(F)F)cc1OC(C)=O	[CH2-]C(=O)c1oc(C(F)(F)F)cc1OC(C)=O	2.570
[CH2]C(=O)Nc1oc(C(F)(F)F)cc1S(C)(=O)=O	[CH2-]C(=O)Nc1oc(C(F)(F)F)cc1S(C)(=O)=O	2.624
CC(=O)[N]c1oc(C(N)=O)cc1F	CC(=O)[N-]c1oc(C(N)=O)cc1F	2.794
[CH2]C(=O)Oc1cc(C(=O)O)oc1C=O	[CH2-]C(=O)Oc1cc(C(=O)O)oc1C=O	2.797
[CH2]C(=O)Oc1cc(C(F)(F)F)oc1C(C)=O	[CH2-]C(=O)Oc1cc(C(F)(F)F)oc1C(C)=O	2.828
[CH2]S(=O)(=O)c1cc(F)c(NC(C)=O)o1	[CH2-]S(=O)(=O)c1cc(F)c(NC(C)=O)o1	2.889
[CH2]S(=O)(=O)c1cc(C(F)(F)F)oc1NC(C)=O	[CH2-]S(=O)(=O)c1cc(C(F)(F)F)oc1NC(C)=O	2.918
CC(=O)[N]c1oc(S(C)(=O)=O)cc1F	CC(=O)[N-]c1oc(S(C)(=O)=O)cc1F	3.006
CC(=O)[N]c1oc(C=O)cc1Br	CC(=O)[N-]c1oc(C=O)cc1Br	3.025
CC(=O)Nc1oc(C([NH])=O)cc1F	CC(=O)Nc1oc(C([NH-])=O)cc1F	3.370
CC(=O)[N]c1oc(C(F)(F)F)cc1S(C)(=O)=O	CC(=O)[N-]c1oc(C(F)(F)F)cc1S(C)(=O)=O	3.488
CC(=O)Oc1cc(C([O])=O)oc1C=O	CC(=O)Oc1cc(C(=O)[O-])oc1C=O	4.228